## Reaction enthalpies from bond strengths, calculated (gas phase, 298.15 K, bond dissociation enthalpies in kcal/mol, ±0.5 kcal/mol)

CC(=O)C1CN1Br + [H][H] -> CC(=O)C1CN1 + Br: ΔH -34.7 kcal/mol
  broken: N-Br in CC(=O)C1CN1Br 45.4, H-H in [H][H] 104.1
  formed: N-H in CC(=O)C1CN1 97.0, Br-H in Br 87.2

CC(=O)N1CC1CN + ClCl -> Cl + CC(=O)N1CC1(Cl)CN: ΔH -29.3 kcal/mol
  broken: H-C in CC(=O)N1CC1CN 104.9, Cl-Cl in ClCl 57.8
  formed: H-Cl in Cl 103.0, C-Cl in CC(=O)N1CC1(Cl)CN 89.0